Distorted molecules, calculated forces (kcal/mol/Å, ±0.2) and positions (Å). Atoms in the order of the SMILES, hydrogens last

C#CCC(=O)NC[N+](=O)[O-]

Energy above the relaxed shape: 48.6 kcal/mol

| atom | Fx (kcal/mol/Å) | Fy (kcal/mol/Å) | Fz (kcal/mol/Å) | x (Å) | y (Å) | z (Å) |
| --- | --- | --- | --- | --- | --- | --- |
| C1 | -193.2 | 1.3 | 249.4 | -1.523 | -1.992 | 1.802 |
| C2 | 170.2 | 6.0 | -191.4 | -0.833 | -2.036 | 0.924 |
| C3 | -88.2 | -17.1 | -61.8 | 0.135 | -1.954 | -0.150 |
| C4 | -126.5 | -18.9 | 138.4 | 0.365 | -0.566 | -0.785 |
| O5 | 105.1 | 23.6 | -135.3 | 0.999 | -0.430 | -1.713 |
| N6 | 90.9 | 22.6 | -151.4 | -0.399 | 0.477 | -0.208 |
| C7 | 81.9 | -108.5 | 53.8 | -0.126 | 1.802 | -0.709 |
| N8 | -58.6 | -119.4 | 32.2 | 1.200 | 2.308 | 0.056 |
| O9 | -7.1 | -6.3 | -9.0 | 1.740 | 1.622 | 0.915 |
| O10 | 47.6 | 144.8 | -40.9 | 1.479 | 3.371 | -0.244 |
| H11 | 25.2 | 3.4 | -40.0 | -2.172 | -2.034 | 2.715 |
| H12 | 56.9 | -24.4 | 16.3 | 1.033 | -2.361 | 0.106 |
| H13 | 34.1 | 42.6 | 30.4 | -0.353 | -2.686 | -0.975 |
| H14 | -71.4 | -16.9 | 113.0 | -0.880 | 0.270 | 0.538 |
| H15 | -70.0 | 70.3 | 24.6 | -0.828 | 2.438 | -0.437 |
| H16 | 3.1 | -3.2 | -28.2 | 0.171 | 1.829 | -1.715 |

C/C=N\C(=O)C[C@H]1CO1

Energy above the relaxed shape: 191.6 kcal/mol

| atom | Fx (kcal/mol/Å) | Fy (kcal/mol/Å) | Fz (kcal/mol/Å) | x (Å) | y (Å) | z (Å) |
| --- | --- | --- | --- | --- | --- | --- |
| C1 | -122.4 | 136.9 | -17.2 | 1.761 | -0.590 | -1.547 |
| C2 | -44.3 | -53.9 | 190.0 | 0.944 | -1.605 | -0.984 |
| N3 | 72.7 | 50.4 | -137.3 | 0.572 | -1.703 | 0.456 |
| C4 | -64.7 | -85.4 | -22.1 | 1.056 | -0.472 | 1.150 |
| O5 | -32.9 | 23.6 | -1.0 | 2.173 | -0.343 | 1.576 |
| C6 | 274.4 | 44.5 | 52.6 | -0.515 | 0.286 | 1.429 |
| C7 | -153.1 | -80.1 | -185.9 | -1.457 | 0.312 | 0.537 |
| C8 | -404.5 | 170.4 | 171.4 | -1.891 | 1.597 | 0.110 |
| O9 | 400.0 | -181.9 | -301.8 | -1.153 | 1.156 | -0.611 |
| H10 | 19.0 | -45.9 | -24.1 | 1.734 | 0.368 | -0.873 |
| H11 | 51.3 | -35.2 | 36.4 | 0.999 | -0.075 | -2.420 |
| H12 | 61.9 | -17.3 | -26.6 | 2.659 | -0.822 | -1.950 |
| H13 | -3.8 | -7.3 | -24.0 | 0.610 | -2.515 | -1.414 |
| H14 | -42.4 | 34.2 | -3.3 | 0.127 | 1.079 | 1.823 |
| H15 | -42.1 | -90.3 | 138.0 | -0.832 | -0.230 | 2.158 |
| H16 | 37.4 | 62.8 | 54.8 | -2.018 | -0.674 | 0.004 |
| H17 | -26.0 | 9.3 | 52.5 | -2.807 | 1.728 | -0.563 |
| H18 | 19.4 | 65.1 | 47.7 | -1.734 | 2.370 | 0.745 |